Electron affinities of radicals (calculated, isolated molecules, 298.15 K, from a machine-learned potential, ±2 kJ/mol)

radical: anion | electron affinity (kJ/mol)
[NH]CCOc1cccc(S)c1: [NH-]CCOc1cccc(S)c1 | 116.5
NCCOc1cccc([S])c1: NCCOc1cccc([S-])c1 | 235.4